Bonds broken and formed, computed (isolated molecules, 298.15 K, bond dissociation enthalpies in kJ/mol, ±2 kJ/mol):

COC(=O)COC(=O)C(N)OC + hydrogen fluoride (F) → NF + COCC(=O)OCC(=O)OC
Broken: N-C in COC(=O)COC(=O)C(N)OC 336, F-H in hydrogen fluoride (F) 570
Formed: N-F in NF 292, C-H in COCC(=O)OCC(=O)OC 368
ΔH = 906 - 660 = 246 kJ/mol

COC(=O)COC(=O)C(N)[N+](=O)[O-] + hydrogen ([H][H]) → NC(C(=O)O)[N+](=O)[O-] + methyl acetate (COC(C)=O)
Broken: O-C in COC(=O)COC(=O)C(N)[N+](=O)[O-] 361, H-H in hydrogen ([H][H]) 435
Formed: O-H in NC(C(=O)O)[N+](=O)[O-] 472, C-H in methyl acetate (COC(C)=O) 412
ΔH = 796 - 884 = -88 kJ/mol